Enthalpies of isomers, calculated (isolated molecules, 298.15 K)

**C13H24O (±1 kJ/mol)**

| isomer | ΔH relative to the lowest isomer listed (kJ/mol) |
| --- | --- |
| C=C(CO/C=C\C(C)(C)C)C(C)(C)C | 7.0 |
| C=C(CO/C=C/C(C)(C)C)C(C)(C)C | 0.0 |

**C7H11NO (±1.7 kJ/mol)**

| isomer | ΔH relative to the lowest isomer listed (kJ/mol) |
| --- | --- |
| O=C1CC[C@@H](C2CC2)N1 | 35.4 |
| O=C1C[C@@H](C2CCC2)N1 | 107.1 |
| C=CN1CCCCC1=O | 16.8 |
| C=CC[C@@H]1CCC(=O)N1 | 9.6 |
| C=C(C)[C@@H]1CCC(=O)N1 | 0.0 |
| C=CN1C[C@@H](C)CC1=O | 4.0 |
| C=C[C@@H]1CCNC(=O)C1 | 15.2 |
| O=C1CCCN1C1CC1 | 61.3 |
| C=C[C@@H]1C(=O)N[C@H]1CC | 85.4 |
| O=C1C[C@@H](C2CC2)CN1 | 43.6 |
| C=C[C@@H]1CC(=O)N(C)C1 | 29.0 |
| C=C/C=C(/C=O)N(C)C | 179.5 |

**C7H13NO (±1.7 kJ/mol)**

| isomer | ΔH relative to the lowest isomer listed (kJ/mol) |
| --- | --- |
| C=CC1CCN(O)CC1 | 194.8 |
| C=CCCC(=N)COC | 148.0 |
| C=CCC/N=C/CCO | 121.4 |
| C=CCCC(=O)N(C)C | 49.3 |
| C=C(C)C/C(=N\C)OC | 107.6 |
| CC/C=C/C(=O)CCN | 54.8 |
| C=C[C@@H]1CCC[C@H](N)O1 | 55.8 |
| CO/C=C/C=N/C(C)C | 121.9 |
| C=C(C)CNC(=O)CC | 0.0 |
| C=CCN(C)/C=C/CO | 170.2 |
| CC(C)C[C@@H](C#N)CO | 20.6 |
| COCC=C=CN(C)C | 266.7 |

**C6H9Cl (±0.7 kJ/mol)**

| isomer | ΔH relative to the lowest isomer listed (kJ/mol) |
| --- | --- |
| Cl[C@@H]1C[C@H]1C1CC1 | 0.0 |
| Cl[C@@H]1C[C@@H]1C1CC1 | 3.9 |

**C9H12Si (±0.8 kJ/mol)**

| isomer | ΔH relative to the lowest isomer listed (kJ/mol) |
| --- | --- |
| C#CC/C=C/C=C/C=C/[SiH3] | 0.0 |
| C#CC/C=C/C=C\C=C\[SiH3] | 5.8 |
| C#CC/C=C/C=C/C=C\[SiH3] | 6.4 |
| C#CC/C=C/C=C\C=C/[SiH3] | 13.1 |

**C7H8ClFO (±0.8 kJ/mol)**

| isomer | ΔH relative to the lowest isomer listed (kJ/mol) |
| --- | --- |
| C=C/C=C(/CF)C(=O)CCl | 1.0 |
| C=C/C=C(\CF)C(=O)CCl | 0.0 |

**C9H14O (±0.8 kJ/mol)**

| isomer | ΔH relative to the lowest isomer listed (kJ/mol) |
| --- | --- |
| C#CC[C@@H]1CC[C@H]1COC | 0.0 |
| C#CC[C@@H]1CC[C@@H]1COC | 4.1 |

**C10H15NO3S (±3 kJ/mol)**

| isomer | ΔH relative to the lowest isomer listed (kJ/mol) |
| --- | --- |
| COc1cccc(S(C)(=O)=O)c1N(C)C | 69.6 |
| COc1ccc([C@@](N)(O)C[S@@](C)=O)cc1 | 22.6 |
| COc1ccc([C@@H](N)CS(C)(=O)=O)cc1 | 0.0 |